## Reaction energies (computed, isolated molecules, 298.15 K, ±0.04 eV)

{"reaction": "COC(=O)c1cccc(NC(=O)c2cccnn2)c1 + nitric acid, O[N+](=O)[O-] → COC(=O)c1cccc(NC(=O)c2nnccc2[N+](=O)[O-])c1 + water, O", "reaction_enthalpy_ev": -0.782}
{"reaction": "COC(=O)c1cccc(NC(=O)c2cccnn2)c1 + methane, C → methyl formate, COC=O + Cc1cccc(NC(=O)c2cccnn2)c1", "reaction_enthalpy_ev": 0.425}
{"reaction": "COC(=O)c1cccc(NC(=O)c2cccnn2)c1 + chlorine, ClCl → COC(=O)c1cccc(NC(=O)c2cccnn2)c1Cl + hydrogen chloride, Cl", "reaction_enthalpy_ev": -1.035}
{"reaction": "COC(=O)c1cccc(NC(=O)c2cccnn2)c1 + nitric acid, O[N+](=O)[O-] → COC(=O)c1ccc([N+](=O)[O-])c(NC(=O)c2cccnn2)c1 + water, O", "reaction_enthalpy_ev": -1.154}
{"reaction": "COC(=O)c1cccc(NC(=O)c2cccnn2)c1 + chlorine, ClCl → O=C(OCCl)c1cccc(NC(=O)c2cccnn2)c1 + hydrogen chloride, Cl", "reaction_enthalpy_ev": -1.207}
{"reaction": "COC(=O)c1cccc(NC(=O)c2cccnn2)c1 + chlorine, ClCl → COC(=O)c1cccc(NC(=O)c2cc(Cl)cnn2)c1 + hydrogen chloride, Cl", "reaction_enthalpy_ev": -1.206}
{"reaction": "COC(=O)c1cccc(NC(=O)c2cccnn2)c1 + water, O → COC(=O)c1cccc(N)c1 + O=C(O)c1cccnn1", "reaction_enthalpy_ev": 0.272}
{"reaction": "COC(=O)c1cccc(NC(=O)c2cccnn2)c1 + water, O → methanol, CO + O=C(O)c1cccc(NC(=O)c2cccnn2)c1", "reaction_enthalpy_ev": 0.217}
{"reaction": "CC(=O)OC(N)C(=O)NCC1CC1 + hydrogen, [H][H] → CC(=O)OC(N)C(=O)NCC(C)C", "reaction_enthalpy_ev": -1.652}
{"reaction": "CC(=O)OC(N)C(=O)NCC1CC1 + hydrogen, [H][H] → CCCCNC(=O)C(N)OC(C)=O", "reaction_enthalpy_ev": -1.509}
{"reaction": "CC(=O)OC(N)C(=O)NCC1CC1 + water, O → CC(=O)OC(N)C(=O)O + aminomethylcyclopropane, NCC1CC1", "reaction_enthalpy_ev": 0.447}
{"reaction": "CC(=O)OC(N)C(=O)NCC1CC1 + chlorine, ClCl → CC(=O)OC(N)C(=O)NCC1CC1Cl + hydrogen chloride, Cl", "reaction_enthalpy_ev": -1.320}
{"reaction": "CC(=O)OC(N)C(=O)NCC1CC1 + water, O → acetic acid, CC(=O)O + NC(O)C(=O)NCC1CC1", "reaction_enthalpy_ev": -0.030}
{"reaction": "CC(=O)OC(N)C(=O)NCC1CC1 + methane, C → CC(=O)NCC1CC1 + CC(=O)OCN", "reaction_enthalpy_ev": 0.235}
{"reaction": "CC(=O)OC(N)C(=O)NCC1CC1 + chlorine, ClCl → NC(OC(=O)CCl)C(=O)NCC1CC1 + hydrogen chloride, Cl", "reaction_enthalpy_ev": -0.953}